**Computed conformers (isolated molecules, atoms numbered as in the SMILES, hydrogens last, machine-learned potential, ±0.004 eV)**

C=C[C@@H]1CCC[C@H]([C@@H](O)C2CCCC2)[C@@H]1Cc1cccnc1:

| conformer | shape | relative energy (eV) |
| --- | --- | --- |
| 1 | C1-C2-C3-C4 -110°; C6-C7-C8-O9 -41°; C7-C8-O9-H35 177°; C7-C8-C10-C11 -176°; C7-C15-C16-C17 160°; C2 on C3 axial; C8 on C7 axial; C16 on C15 equatorial | 0.000 |
| 2 | C1-C2-C3-C4 -126°; C6-C7-C8-O9 -31°; C7-C8-O9-H35 -174°; C7-C8-C10-C11 -64°; C7-C15-C16-C17 151°; C2 on C3 equatorial; C8 on C7 equatorial; C16 on C15 axial | 0.012 |
| 3 | C1-C2-C3-C4 -132°; C6-C7-C8-O9 -50°; C7-C8-O9-H35 178°; C7-C8-C10-C11 -180°; C7-C15-C16-C17 -75°; C2 on C3 equatorial; C8 on C7 equatorial; C16 on C15 axial | 0.045 |
| 4 | C1-C2-C3-C4 -2°; C6-C7-C8-O9 56°; C7-C8-O9-H35 -62°; C7-C8-C10-C11 85°; C7-C15-C16-C17 171°; C2 on C3 equatorial; C8 on C7 equatorial; C16 on C15 axial | 0.085 |
| 5 | C1-C2-C3-C4 -112°; C6-C7-C8-O9 -66°; C7-C8-O9-H35 178°; C7-C8-C10-C11 59°; C7-C15-C16-C17 169° | 0.153 |

CNc1cc(NN)nnn1:

| conformer | shape | relative energy (eV) |
| --- | --- | --- |
| 1 | C1-N2-C3-C4 -7°; C4-C5-N6-N7 19°; C5-N6-N7-H17 101° | 0.000 |
| 2 | C1-N2-C3-C4 5°; C4-C5-N6-N7 -168°; C5-N6-N7-H17 -82° | 0.006 |
| 3 | C1-N2-C3-C4 -172°; C4-C5-N6-N7 19°; C5-N6-N7-H17 100° | 0.039 |
| 4 | C1-N2-C3-C4 -173°; C4-C5-N6-N7 167°; C5-N6-N7-H17 -33° | 0.062 |

COc1ccc(CC(O)(O)c2ccccc2)cc1:

| conformer | shape | relative energy (eV) |
| --- | --- | --- |
| 1 | C1-O2-C3-C4 -179°; C5-C6-C7-C8 81°; C6-C7-C8-O9 52°; C7-C8-O9-H26 -48°; C7-C8-O10-H27 177° | 0.000 |
| 2 | C1-O2-C3-C4 0°; C5-C6-C7-C8 83°; C6-C7-C8-O9 52°; C7-C8-O9-H26 -50°; C7-C8-O10-H27 177° | 0.004 |
| 3 | C1-O2-C3-C4 180°; C5-C6-C7-C8 99°; C6-C7-C8-O9 -177°; C7-C8-O9-H26 -56°; C7-C8-O10-H27 -176° | 0.039 |
| 4 | C1-O2-C3-C4 0°; C5-C6-C7-C8 -92°; C6-C7-C8-O9 -63°; C7-C8-O9-H26 -58°; C7-C8-O10-H27 -177° | 0.047 |